**Enthalpies of isomers, calculated (isolated molecules, 298.15 K)**

C6H8 (±0.16 kcal/mol)

isomer: ΔH relative to the lowest isomer listed (kcal/mol)
C#C/C(C)=C/C: 1.7
C#C/C(C)=C\C: 0.0

C8H9NO2S (±0.2 kcal/mol)

NC(=O)C/C(O)=C\c1cccs1: 2.0
NC(=O)C/C(O)=C/c1cccs1: 0.0

C12H24N2O3S (±0.3 kcal/mol)

OCC[C@H]1[C@H](O)CCCCN1CS[C@H]1NCCO1: 1.1
OCC[C@H]1[C@@H](O)CCCCN1CS[C@H]1NCCO1: 2.0
OCC[C@H]1[C@H](O)CCCCN1CS[C@@H]1NCCO1: 0.0
OCC[C@H]1[C@@H](O)CCCCN1CS[C@@H]1NCCO1: 1.6

C7H11F3S (±0.5 kcal/mol)

FC(F)(F)[C@H]1CCCCSC1: 8.7
FC(F)(F)[C@H]1CCCC[C@H]1S: 3.2
CS[C@H]1CCC[C@@H]1C(F)(F)F: 7.9
FC(F)(F)[C@H]1CCCSCC1: 7.8
FC(F)(F)[C@@H]1CC[C@@H](S)CC1: 0.0